# Conformers, calculated (gas phase, atoms numbered as in the SMILES, hydrogens last, ±0.4 kJ/mol)

## Fc1ccc(/C=C/C=C/Cc2ccccc2)cc1

conformer  shape                                                                        ΔE (kJ/mol)
1          C4-C5-C6-C7 7°; C6-C7-C8-C9 -179°; C8-C9-C10-C11 0°; C9-C10-C11-C12 91°      0.0
2          C4-C5-C6-C7 -4°; C6-C7-C8-C9 180°; C8-C9-C10-C11 -119°; C9-C10-C11-C12 56°   0.6
3          C4-C5-C6-C7 8°; C6-C7-C8-C9 180°; C8-C9-C10-C11 119°; C9-C10-C11-C12 -52°    0.6
4          C4-C5-C6-C7 174°; C6-C7-C8-C9 179°; C8-C9-C10-C11 117°; C9-C10-C11-C12 -61°  0.8

## Fc1ccc(/C=C/C=C\Cc2ccccc2)cc1

conformer  shape                                                                          ΔE (kJ/mol)
1          C4-C5-C6-C7 -4°; C6-C7-C8-C9 -180°; C8-C9-C10-C11 109°; C9-C10-C11-C12 121°    0.0
2          C4-C5-C6-C7 0°; C6-C7-C8-C9 178°; C8-C9-C10-C11 -106°; C9-C10-C11-C12 -122°    0.1
3          C4-C5-C6-C7 -170°; C6-C7-C8-C9 -178°; C8-C9-C10-C11 110°; C9-C10-C11-C12 -63°  0.3
4          C4-C5-C6-C7 -2°; C6-C7-C8-C9 180°; C8-C9-C10-C11 117°; C9-C10-C11-C12 113°     0.5
5          C4-C5-C6-C7 17°; C6-C7-C8-C9 178°; C8-C9-C10-C11 -52°; C9-C10-C11-C12 135°     2.6